Electron affinities of radicals (calculated, isolated molecules, 298.15 K, from a machine-learned potential, ±0.02 eV):

| radical | anion | electron affinity (eV) |
| --- | --- | --- |
| N[C](Br)C(=O)OCC1CC1 | N[C-](Br)C(=O)OCC1CC1 | 1.452 |
| N#C[CH]OC(=O)c1cccc(N)c1 | N#C[CH-]OC(=O)c1cccc(N)c1 | 1.803 |
| [CH2]C(=O)ON1CCC(Br)CC1 | [CH2-]C(=O)ON1CCC(Br)CC1 | 2.010 |
| N#CCOC(=O)c1cccc([NH])c1 | N#CCOC(=O)c1cccc([NH-])c1 | 2.192 |
| C[Si](C)(C)C[C](C#N)S(C)(=O)=O | C[Si](C)(C)C[C-](C#N)S(C)(=O)=O | 2.724 |
| [CH2]S(=O)(=O)C(C#N)C[Si](C)(C)C | [CH2-]S(=O)(=O)C(C#N)C[Si](C)(C)C | 2.887 |
| [C]#CCc1cccc(P(C)(C)=O)c1 | [C-]#CCc1cccc(P(C)(C)=O)c1 | 3.284 |
| N#Cc1cccc2ccc(C([NH])=O)cc12 | N#Cc1cccc2ccc(C([NH-])=O)cc12 | 3.355 |